Relaxed molecules: calculated positions (nm); atoms in the order of the SMILES, hydrogens last

C=C(/C=C/Cc1ccccc1)C(=O)O:

Double bonds: C1=C2, C3=C4, C12=O13
Aromatic bonds: C6:C7, C6:C11, C7:C8, C8:C9, C9:C10, C10:C11

atom  x (nm)   y (nm)   z (nm)
C1    0.1933   -0.1027  -0.2391
C2    0.0600   -0.1098  -0.2232
C3    -0.0023  -0.0539  -0.1031
C4    -0.1325  -0.0493  -0.0721
C5    -0.1875  0.0117   0.0539
C6    -0.0845  0.0687   0.1472
C7    -0.0413  0.2006   0.1334
C8    0.0568   0.2524   0.2172
C9    0.1134   0.1727   0.3162
C10   0.0711   0.0410   0.3307
C11   -0.0270  -0.0104  0.2466
C12   -0.0218  -0.1752  -0.3291
O13   -0.1413  -0.1918  -0.3260
O14   0.0518   -0.2169  -0.4345
H15   0.2543   -0.0559  -0.1631
H16   0.2421   -0.1428  -0.3264
H17   0.0690   -0.0110  -0.0335
H18   -0.2050  -0.0915  -0.1402
H19   -0.2588  0.0897   0.0258
H20   -0.2461  -0.0646  0.1060
H21   -0.0848  0.2628   0.0562
H22   0.0890   0.3550   0.2054
H23   0.1893   0.2130   0.3815
H24   0.1143   -0.0217  0.4075
H25   -0.0596  -0.1130  0.2580
H26   -0.0115  -0.2571  -0.4952

OCCO/C=C\[C@@H]1CO1:

Double bond: C5=C6

atom  x (nm)   y (nm)   z (nm)
O1    -0.0268  -0.1955  0.1209
C2    0.1060   -0.1493  0.1212
C3    0.1151   -0.0046  0.1645
O4    0.0389   0.0783   0.0766
C5    0.0955   0.0967   -0.0452
C6    0.0254   0.0931   -0.1587
C7    -0.1170  0.0555   -0.1720
C8    -0.2186  0.0744   -0.0679
O9    -0.1653  -0.0560  -0.0940
H10   -0.0740  -0.1488  0.0505
H11   0.1522   -0.1606  0.0225
H12   0.1621   -0.2110  0.1915
H13   0.2192   0.0292   0.1666
H14   0.0703   0.0087   0.2627
H15   0.2022   0.1176   -0.0449
H16   0.0784   0.1166   -0.2498
H17   -0.1527  0.0521   -0.2741
H18   -0.3221  0.0869   -0.0971
H19   -0.1885  0.1167   0.0268

OCCC(Cl)CCO:

atom  x (nm)   y (nm)   z (nm)
O1    -0.1787  -0.0061  0.0843
C2    -0.1513  0.1163   0.0150
C3    -0.0016  0.1380   0.0086
C4    0.0749   0.0510   -0.0904
Cl5   0.0227   0.0949   -0.2581
C6    0.0629   -0.0999  -0.0755
C7    0.1272   -0.1558  0.0507
O8    0.0700   -0.1100  0.1716
H9    -0.2736  -0.0165  0.0920
H10   -0.1968  0.1995   0.0688
H11   -0.1936  0.1127   -0.0856
H12   0.0156   0.2422   -0.0186
H13   0.0409   0.1218   0.1077
H14   0.1800   0.0792   -0.0870
H15   -0.0420  -0.1290  -0.0802
H16   0.1128   -0.1460  -0.1608
H17   0.1225   -0.2650  0.0453
H18   0.2327   -0.1281  0.0541
H19   -0.0248  -0.0989  0.1581

CC(=O)O[C@@H](C)C[SiH3]:

Double bond: C2=O3

atom  x (nm)   y (nm)   z (nm)
C1    -0.3069  -0.1194  0.0662
C2    -0.1613  -0.1202  0.0306
O3    -0.0872  -0.2144  0.0435
O4    -0.1228  -0.0008  -0.0175
C5    0.0172   0.0115   -0.0530
C6    0.0236   0.1255   -0.1522
C7    0.0999   0.0348   0.0722
Si8   0.2851   0.0431   0.0437
H9    -0.3377  -0.2197  0.0936
H10   -0.3230  -0.0519  0.1501
H11   -0.3658  -0.0829  -0.0175
H12   0.0470   -0.0823  -0.0998
H13   0.1251   0.1372   -0.1900
H14   -0.0064  0.2189   -0.1048
H15   -0.0425  0.1062   -0.2364
H16   0.0821   -0.0472  0.1420
H17   0.0667   0.1270   0.1206
H18   0.3232   0.1662   -0.0285
H19   0.3547   0.0415   0.1737
H20   0.3287   -0.0731  -0.0365

CC(C)NC(=O)NCC#N:

Double bond: C5=O6
Triple bond: C9#N10

atom  x (nm)   y (nm)   z (nm)
C1    -0.1266  -0.2126  0.0140
C2    -0.0614  -0.1097  0.1053
C3    0.0059   -0.1746  0.2248
N4    0.0379   -0.0298  0.0342
C5    -0.0024  0.0647   -0.0556
O6    -0.1179  0.0999   -0.0700
N7    0.1012   0.1183   -0.1319
C8    0.0708   0.2379   -0.2069
C9    0.0751   0.3605   -0.1250
N10   0.0830   0.4556   -0.0597
H11   -0.2036  -0.2678  0.0677
H12   -0.1726  -0.1634  -0.0715
H13   -0.0522  -0.2840  -0.0219
H14   -0.1372  -0.0395  0.1394
H15   0.0848   -0.2428  0.1920
H16   0.0499   -0.0999  0.2904
H17   -0.0663  -0.2328  0.2817
H18   0.1271   -0.0734  0.0178
H19   0.1920   0.1174   -0.0881
H20   0.1415   0.2487   -0.2888
H21   -0.0292  0.2272   -0.2478

Cc1cc(N(C)C)no1:

Aromatic bonds: C2:C3, C2:O9, C3:C4, C4:N8, N8:O9

atom  x (nm)   y (nm)   z (nm)
C1    0.0565   0.0196   -0.3393
C2    0.0564   0.0073   -0.1915
C3    -0.0413  -0.0164  -0.1009
C4    0.0278   -0.0163  0.0243
N5    -0.0249  -0.0429  0.1488
C6    -0.1616  0.0003   0.1706
C7    0.0640   -0.0166  0.2605
N8    0.1562   0.0080   0.0087
O9    0.1746   0.0216   -0.1299
H10   -0.0445  0.0085   -0.3773
H11   0.0952   0.1168   -0.3694
H12   0.1196   -0.0571  -0.3839
H13   -0.1455  -0.0330  -0.1206
H14   -0.1967  -0.0420  0.2645
H15   -0.2258  -0.0362  0.0911
H16   -0.1707  0.1094   0.1760
H17   0.0816   0.0907   0.2746
H18   0.1598   -0.0644  0.2427
H19   0.0192   -0.0574  0.3507

O=CCC(=O)OC(=O)CBr:

Double bonds: O1=C2, C4=O5, C7=O8

atom  x (nm)   y (nm)   z (nm)
O1    0.0774   -0.0008  -0.1696
C2    -0.0246  -0.0639  -0.1816
C3    -0.0927  -0.1406  -0.0709
C4    -0.0146  -0.1546  0.0573
O5    0.0056   -0.2591  0.1108
O6    0.0430   -0.0416  0.1123
C7    -0.0034  0.0845   0.0852
O8    -0.1153  0.1092   0.0523
C9    0.1101   0.1804   0.1069
Br10  0.0534   0.3635   0.1037
H11   -0.0766  -0.0694  -0.2786
H12   -0.1138  -0.2416  -0.1059
H13   -0.1881  -0.0916  -0.0513
H14   0.1821   0.1651   0.0270
H15   0.1576   0.1603   0.2024

CCC(=O)O/N=C/[SiH3]:

Double bonds: C3=O4, N6=C7

atom  x (nm)   y (nm)   z (nm)
C1    0.0021   -0.0080  -0.3155
C2    0.0074   -0.0019  -0.1639
C3    -0.1242  -0.0423  -0.1033
O4    -0.2214  -0.0751  -0.1646
O5    -0.1350  -0.0419  0.0339
N6    -0.0169  -0.0027  0.1011
C7    -0.0361  -0.0052  0.2273
Si8   0.1080   0.0433   0.3366
H9    -0.0749  0.0583   -0.3544
H10   0.0979   0.0216   -0.3575
H11   -0.0212  -0.1086  -0.3495
H12   0.0850   -0.0668  -0.1234
H13   0.0323   0.0980   -0.1280
H14   -0.1337  -0.0348  0.2657
H15   0.2224   0.0773   0.2509
H16   0.1403   -0.0698  0.4253
H17   0.0679   0.1587   0.4190